Computed isomers (gas phase, 298.15 K):

C14H26O2S (±0.012 eV):

| isomer | enthalpy above the lowest of these (eV) |
| --- | --- |
| COCS[C@@H]1C[C@@H](C(C)(C)C)C[C@@H]2COC[C@@H]21 | 0.123 |
| COCS[C@@H]1C[C@@H](C(C)(C)C)C[C@H]2COC[C@@H]21 | 0.069 |
| COCS[C@@H]1C[C@H](C(C)(C)C)C[C@@H]2COC[C@H]21 | 0.022 |
| COCS[C@@H]1C[C@@H](C(C)(C)C)C[C@H]2COC[C@H]21 | 0.000 |

C6H10O4 (±0.02 eV):

| isomer | enthalpy above the lowest of these (eV) |
| --- | --- |
| CCCC(=O)OOC(C)=O | 2.922 |
| O=CCC(=O)[C@@H](O)CCO | 1.794 |
| COC(=O)[C@@H]1CCO[C@H]1O | 1.255 |
| CC(=O)COC(=O)CCO | 1.118 |
| CC(=O)OC[C@@H](C)C(=O)O | 0.240 |
| CC(C)C(C(=O)O)C(=O)O | 0.000 |

C7H7F3N2 (±0.02 eV):

| isomer | enthalpy above the lowest of these (eV) |
| --- | --- |
| CCc1ccc(C(F)(F)F)nn1 | 0.962 |
| CNc1cnccc1C(F)(F)F | 0.237 |
| CCc1cnc(C(F)(F)F)nc1 | 0.121 |
| CCc1ccnc(C(F)(F)F)n1 | 0.000 |

C7H14BO3P (±0.01 eV):

| isomer | enthalpy above the lowest of these (eV) |
| --- | --- |
| C=C(CO/C=C/B(O)O)P(C)C | 0.053 |
| C=C(CO/C=C\B(O)O)P(C)C | 0.000 |

C5H12N2OS (±0.008 eV):

| isomer | enthalpy above the lowest of these (eV) |
| --- | --- |
| CN(C)[N@@]1C[C@H]1[S@@](C)=O | 0.111 |
| CN(C)[N@@]1C[C@H]1[S@](C)=O | 0.071 |
| CN(C)[N@@]1C[C@@H]1[S@](C)=O | 0.022 |
| CN(C)[N@@]1C[C@@H]1[S@@](C)=O | 0.000 |

C5H10OS (±0.007 eV):

| isomer | enthalpy above the lowest of these (eV) |
| --- | --- |
| COC[C@@H]1C[C@H]1S | 0.002 |
| COC[C@@H]1C[C@@H]1S | 0.000 |

C8H11NO5 (±0.01 eV):

| isomer | enthalpy above the lowest of these (eV) |
| --- | --- |
| COC(=O)[C@@H]1C[C@@H](NC(C)=O)OC1=O | 0.096 |
| COC(=O)[C@@H]1C[C@H](NC(C)=O)OC1=O | 0.000 |

C14H22O3 (±0.03 eV):

| isomer | enthalpy above the lowest of these (eV) |
| --- | --- |
| COc1ccc(CC(OC)(OC)C(C)C)cc1 | 2.075 |
| COc1ccc(COCOCC(C)(C)C)cc1 | 1.945 |
| COC(=O)[C@@]12CC[C@@H]1CC[C@@H]2C[C@H]1CCOC1 | 1.736 |
| C1C[C@@H]2C[C@@H](O[C@@H]3OC[C@@H]4CCO[C@@H]43)C[C@@H]2C1 | 1.716 |
| COC(=O)[C@@H]1CC[C@@H]2[C@@H](C1)C[C@@H]1OCC[C@@]12C | 0.553 |
| O=C(O)[C@@H]1CCCC[C@H]1C(=O)CC1CCCC1 | 0.000 |